# Isomers of C10H14O2 (computed, isolated molecules, 298.15 K, ±0.02 eV)

isomer	enthalpy above the lowest of these (eV)
C=CC[C@H]1COC(=O)[C@@H]1CC=C	0.000
C=CC[C@H](C=O)/C=C/CC(C)=O	0.625
C#CCC(=C)CO/C=C\CCO	2.592